Computed conformers (gas phase, atoms numbered as in the SMILES, hydrogens last, ±0.1 kcal/mol)

O=C=C(CCO)CCCO:

{"conformer": "1", "shape": "C2-C3-C4-C5 -110°; C3-C4-C5-O6 58°; C4-C5-O6-H15 173°; C2-C3-C7-C8 39°; C3-C7-C8-C9 70°; hydrogen bond O10-H···O6 1.99 Å", "delta_e_kcal_per_mol": 0.00}
{"conformer": "2", "shape": "C2-C3-C4-C5 115°; C3-C4-C5-O6 -61°; C4-C5-O6-H15 47°; C2-C3-C7-C8 117°; C3-C7-C8-C9 179°", "delta_e_kcal_per_mol": 0.04}
{"conformer": "3", "shape": "C2-C3-C4-C5 118°; C3-C4-C5-O6 -61°; C4-C5-O6-H15 46°; C2-C3-C7-C8 121°; C3-C7-C8-C9 -61°", "delta_e_kcal_per_mol": 0.63}
{"conformer": "4", "shape": "C2-C3-C4-C5 101°; C3-C4-C5-O6 175°; C4-C5-O6-H15 -180°; C2-C3-C7-C8 85°; C3-C7-C8-C9 57°", "delta_e_kcal_per_mol": 1.59}
{"conformer": "5", "shape": "C2-C3-C4-C5 117°; C3-C4-C5-O6 69°; C4-C5-O6-H15 179°; C2-C3-C7-C8 123°; C3-C7-C8-C9 178°", "delta_e_kcal_per_mol": 1.76}

CC(C)N1C[C@@H]([C@@H](O)c2cccnc2)N[C@H]1N(C)c1ncco1:

{"conformer": "1", "shape": "C1-C2-N4-C5 -71°; C5-C6-C7-O8 54°; C6-C7-O8-H35 -8°; C6-C7-C9-C10 84°; N15-C16-N17-C18 61°; hydrogen bond O8-H···N4 2.03 Å", "delta_e_kcal_per_mol": 0.00}
{"conformer": "2", "shape": "C1-C2-N4-C5 173°; C5-C6-C7-O8 62°; C6-C7-O8-H35 35°; C6-C7-C9-C10 73°; N15-C16-N17-C18 65°; hydrogen bond O8-H···N15 2.12 Å", "delta_e_kcal_per_mol": 0.33}
{"conformer": "3", "shape": "C1-C2-N4-C5 -64°; C5-C6-C7-O8 60°; C6-C7-O8-H35 35°; C6-C7-C9-C10 -106°; N15-C16-N17-C18 66°; hydrogen bond O8-H···N15 2.17 Å", "delta_e_kcal_per_mol": 0.50}
{"conformer": "4", "shape": "C1-C2-N4-C5 68°; C5-C6-C7-O8 170°; C6-C7-O8-H35 -77°; C6-C7-C9-C10 -77°; N15-C16-N17-C18 172°; hydrogen bond O8-H···N20 1.97 Å; hydrogen bond N15-H···N20 2.13 Å", "delta_e_kcal_per_mol": 1.23}

CC(C)N1C[C@@H]([C@H](O)c2cccnc2)N[C@@H]1N(C)c1ncco1:

{"conformer": "1", "shape": "C1-C2-N4-C5 -60°; C5-C6-C7-O8 -64°; C6-C7-O8-H35 -179°; C6-C7-C9-C10 82°; N15-C16-N17-C18 -64°", "delta_e_kcal_per_mol": 0.00}
{"conformer": "2", "shape": "C1-C2-N4-C5 -44°; C5-C6-C7-O8 175°; C6-C7-O8-H35 -179°; C6-C7-C9-C10 85°; N15-C16-N17-C18 92°", "delta_e_kcal_per_mol": 2.31}
{"conformer": "3", "shape": "C1-C2-N4-C5 -178°; C5-C6-C7-O8 -49°; C6-C7-O8-H35 71°; C6-C7-C9-C10 -22°; N15-C16-N17-C18 -56°", "delta_e_kcal_per_mol": 3.18}
{"conformer": "4", "shape": "C1-C2-N4-C5 -167°; C5-C6-C7-O8 -70°; C6-C7-O8-H35 177°; C6-C7-C9-C10 74°; N15-C16-N17-C18 89°", "delta_e_kcal_per_mol": 3.75}
{"conformer": "5", "shape": "C1-C2-N4-C5 156°; C5-C6-C7-O8 -63°; C6-C7-O8-H35 -174°; C6-C7-C9-C10 -110°; N15-C16-N17-C18 -60°", "delta_e_kcal_per_mol": 3.97}

CC(C)N1C[C@@H]([C@H](O)c2cccnc2)N[C@H]1N(C)c1ncco1:

{"conformer": "1", "shape": "C1-C2-N4-C5 -67°; C5-C6-C7-O8 64°; C6-C7-O8-H35 36°; C6-C7-C9-C10 105°; N15-C16-N17-C18 66°; hydrogen bond O8-H···N15 2.13 Å", "delta_e_kcal_per_mol": 0.00}
{"conformer": "2", "shape": "C1-C2-N4-C5 -63°; C5-C6-C7-O8 -176°; C6-C7-O8-H35 -176°; C6-C7-C9-C10 82°; N15-C16-N17-C18 62°", "delta_e_kcal_per_mol": 2.00}
{"conformer": "3", "shape": "C1-C2-N4-C5 176°; C5-C6-C7-O8 -64°; C6-C7-O8-H35 -177°; C6-C7-C9-C10 73°; N15-C16-N17-C18 62°", "delta_e_kcal_per_mol": 2.01}
{"conformer": "4", "shape": "C1-C2-N4-C5 175°; C5-C6-C7-O8 -63°; C6-C7-O8-H35 -178°; C6-C7-C9-C10 77°; N15-C16-N17-C18 54°", "delta_e_kcal_per_mol": 3.27}
{"conformer": "5", "shape": "C1-C2-N4-C5 -65°; C5-C6-C7-O8 -62°; C6-C7-O8-H35 177°; C6-C7-C9-C10 81°; N15-C16-N17-C18 53°", "delta_e_kcal_per_mol": 3.83}

CC(C)C[C@@](N)(O)C#N:

{"conformer": "1", "shape": "C1-C2-C4-C5 66°; C2-C4-C5-N6 171°; C4-C5-N6-H19 44°; C4-C5-O7-H21 -165°", "delta_e_kcal_per_mol": 0.00}
{"conformer": "2", "shape": "C1-C2-C4-C5 -64°; C2-C4-C5-N6 -162°; C4-C5-N6-H19 -164°; C4-C5-O7-H21 -80°", "delta_e_kcal_per_mol": 0.06}
{"conformer": "3", "shape": "C1-C2-C4-C5 -174°; C2-C4-C5-N6 48°; C4-C5-N6-H19 -76°; C4-C5-O7-H21 -172°", "delta_e_kcal_per_mol": 0.48}
{"conformer": "4", "shape": "C1-C2-C4-C5 174°; C2-C4-C5-N6 -50°; C4-C5-N6-H19 -172°; C4-C5-O7-H21 173°", "delta_e_kcal_per_mol": 0.66}
{"conformer": "5", "shape": "C1-C2-C4-C5 93°; C2-C4-C5-N6 65°; C4-C5-N6-H19 -81°; C4-C5-O7-H21 -166°", "delta_e_kcal_per_mol": 0.70}

OB(O)[C@@H]1C[C@@H]1CC[C@@H]1CS1:

{"conformer": "1", "shape": "H12-O1-B2-O3 -1°; O1-B2-O3-H13 179°; O1-B2-C4-C5 18°; C5-C6-C7-C8 84°; C6-C7-C8-C9 -179°", "delta_e_kcal_per_mol": 0.00}
{"conformer": "2", "shape": "H12-O1-B2-O3 -2°; O1-B2-O3-H13 175°; O1-B2-C4-C5 -165°; C5-C6-C7-C8 -164°; C6-C7-C8-C9 62°", "delta_e_kcal_per_mol": 0.48}
{"conformer": "3", "shape": "H12-O1-B2-O3 7°; O1-B2-O3-H13 -5°; O1-B2-C4-C5 -165°; C5-C6-C7-C8 -160°; C6-C7-C8-C9 68°", "delta_e_kcal_per_mol": 0.60}
{"conformer": "4", "shape": "H12-O1-B2-O3 -1°; O1-B2-O3-H13 174°; O1-B2-C4-C5 -172°; C5-C6-C7-C8 -148°; C6-C7-C8-C9 176°", "delta_e_kcal_per_mol": 0.80}
{"conformer": "5", "shape": "H12-O1-B2-O3 -1°; O1-B2-O3-H13 0°; O1-B2-C4-C5 -154°; C5-C6-C7-C8 -149°; C6-C7-C8-C9 179°", "delta_e_kcal_per_mol": 2.36}